Enthalpies of isomers of C9H7NO, computed (isolated molecules, 298.15 K, ±2 kJ/mol)

isomer: enthalpy above the lowest of these (kJ/mol)
C=C/C=C(\C#N)C(=O)C#CC: 306
C#Cc1cncc(C(C)=O)c1: 195
C#Cc1ccccc1C(N)=O: 121
c1ccc(-c2cocn2)cc1: 54
O=Cc1cccc2cc[nH]c12: 0